Calculated enthalpies of homolysis (isolated molecules, 298.15 K, from a machine-learned potential, ±0.5 kcal/mol)

CC(C)(C)c1ccc(C=O)cc1:

bond: radicals formed | enthalpy of homolysis (kcal/mol)
- C-H: CC(C)(C)c1c[c]c(C=O)cc1 + hydrogen atom, [H] | 113.0
- C-H: CC(C)(C)c1[c]cc(C=O)cc1 + hydrogen atom, [H] | 111.4
- C-H: [CH2]C(C)(C)c1ccc(C=O)cc1 + hydrogen atom, [H] | 102.1
- C-C: CC(C)(C)c1cc[c]cc1 + formyl radical, [CH]=O | 99.8
- C-C: tert-butyl radical, C[C](C)C + O=Cc1cc[c]cc1 | 98.8
- C-H: CC(C)(C)c1ccc([C]=O)cc1 + hydrogen atom, [H] | 90.7
- C-C: methyl radical, [CH3] + C[C](C)c1ccc(C=O)cc1 | 74.5

NCc1cccc(C(=O)CBr)c1:

- C-H: NCc1c[c]cc(C(=O)CBr)c1 + hydrogen atom, [H] | 112.8
- C-H: NCc1[c]ccc(C(=O)CBr)c1 + hydrogen atom, [H] | 112.6
- C-H: NCc1cc[c]c(C(=O)CBr)c1 + hydrogen atom, [H] | 112.3
- C-H: NCc1[c]c(C(=O)CBr)ccc1 + hydrogen atom, [H] | 112.0
- N-H: [NH]Cc1cccc(C(=O)CBr)c1 + hydrogen atom, [H] | 100.1
- C-C: NCc1c[c]ccc1 + O=[C]CBr | 97.7
- C-C: [CH2]N + O=C(CBr)c1c[c]ccc1 | 96.0
- C-H: NCc1cccc(C(=O)[CH]Br)c1 + hydrogen atom, [H] | 91.8
- C-C: NCc1cccc([C]=O)c1 + [CH2]Br | 81.4
- C-H: N[CH]c1cccc(C(=O)CBr)c1 + hydrogen atom, [H] | 80.2
- C-N: amino radical, [NH2] + [CH2]c1cccc(C(=O)CBr)c1 | 73.9
- C-Br: [CH2]C(=O)c1cccc(CN)c1 + bromine atom, [Br] | 62.8

C=C(C=CCc1ccccc1)OC:

- C-C: C=[C]OC + [CH]=CCc1ccccc1 | 116.8
- C-H: [CH]=C(C=CCc1ccccc1)OC + hydrogen atom, [H] | 113.7
- C-H: C=C(C=CCc1cc[c]cc1)OC + hydrogen atom, [H] | 112.8
- C-H: C=C(C=CCc1[c]cccc1)OC + hydrogen atom, [H] | 112.7
- C-H: C=C(C=CCc1c[c]ccc1)OC + hydrogen atom, [H] | 112.5
- C-H: C=C(C=[C]Cc1ccccc1)OC + hydrogen atom, [H] | 109.7
- C-H: C=C([C]=CCc1ccccc1)OC + hydrogen atom, [H] | 108.3
- C-H: [CH2]OC(=C)C=CCc1ccccc1 + hydrogen atom, [H] | 98.3
- C-O: C=[C]C=CCc1ccccc1 + methoxy radical, C[O] | 92.7
- C-C: [CH]=CC(=C)OC + benzyl radical, [CH2]c1ccccc1 | 90.6
- C-C: [CH2]C=CC(=C)OC + phenyl radical, [c]1ccccc1 | 84.4
- C-H: C=C(C=C[CH]c1ccccc1)OC + hydrogen atom, [H] | 78.7
- C-O: C=C([O])C=CCc1ccccc1 + methyl radical, [CH3] | 63.7

CC(=O)c1ccc(C(N)=O)nn1:

- N-H: CC(=O)c1ccc(C([NH])=O)nn1 + hydrogen atom, [H] | 117.2
- C-H: CC(=O)c1c[c]c(C(N)=O)nn1 + hydrogen atom, [H] | 114.7
- C-H: CC(=O)c1[c]cc(C(N)=O)nn1 + hydrogen atom, [H] | 114.3
- C-N: CC(=O)c1ccc([C]=O)nn1 + amino radical, [NH2] | 106.5
- C-C: CC(=O)c1cc[c]nn1 + N[C]=O | 101.2
- C-H: [CH2]C(=O)c1ccc(C(N)=O)nn1 + hydrogen atom, [H] | 95.5
- C-C: acetyl radical, C[C]=O + NC(=O)c1cc[c]nn1 | 95.3
- C-C: methyl radical, [CH3] + NC(=O)c1ccc([C]=O)nn1 | 89.9